## Calculated proton affinities (isolated molecules, 298.15 K, machine-learned potential, ±2 kJ/mol)

### CC(=O)Oc1ccnc(CN)c1

ion formed: atom, proton affinity (kJ/mol)
CC(=O)Oc1cc[nH+]c(CN)c1: N, 989
CC(=O)Oc1ccnc(C[NH3+])c1: N, 960

### NC(Oc1ccccc1)c1ccccc1

[NH3+]C(Oc1ccccc1)c1ccccc1: N, 916